**Computed vibrations (gas phase, harmonic)**

CN(CN)[C@@H]1[C@@H](C(F)(F)F)[C@H](Cl)SC[C@@H]1[P@@](C)C[N+](=O)[O-], C10H18ClF3N3O2PS:

Vibrational wavenumbers, cm⁻¹: 31, 41, 53, 61, 68, 82, 88, 108, 124, 145, 154, 163, 169, 176, 191, 204, 220, 230, 244, 258, 266, 280, 295, 300, 316, 344, 373, 381, 445, 455, 474, 532, 562, 573, 594, 636, 649, 676, 702, 716, 729, 753, 761, 766, 790, 806, 834, 855, 890, 894, 912, 929, 931, 944, 974, 989, 1038, 1080, 1100, 1122, 1129, 1151, 1162, 1180, 1207, 1208, 1216, 1237, 1261, 1263, 1279, 1290, 1302, 1323, 1326, 1349, 1356, 1367, 1386, 1398, 1400, 1414, 1444, 1445, 1465, 1471, 1473, 1478, 1496, 1499, 1519, 1591, 1650, 3000, 3018, 3038, 3044, 3070, 3074, 3076, 3081, 3095, 3116, 3129, 3136, 3138, 3142, 3144, 3172, 3534, 3627
Zero-point energy: 188.5 kcal/mol
Entropy at 298.15 K (vibrations below 60 cm^-1 counted as 60): 665.4 J/(mol K)
Rotational constants (GHz): 0.326, 0.187, 0.175

CN(CN)[C@@H]1[C@H](C(F)(F)F)[C@@H](Cl)SC[C@@H]1[P@@](C)C[N+](=O)[O-], C10H18ClF3N3O2PS:

Vibrational wavenumbers, cm⁻¹: 31, 39, 44, 57, 70, 84, 88, 110, 132, 140, 156, 169, 178, 203, 208, 214, 225, 243, 251, 254, 278, 282, 295, 300, 322, 327, 350, 373, 412, 426, 480, 504, 539, 565, 589, 608, 679, 696, 698, 721, 749, 760, 778, 792, 812, 835, 842, 850, 878, 906, 925, 930, 944, 966, 977, 1009, 1068, 1089, 1094, 1125, 1151, 1155, 1166, 1194, 1199, 1203, 1208, 1222, 1239, 1256, 1257, 1283, 1293, 1315, 1335, 1339, 1355, 1365, 1380, 1395, 1402, 1435, 1444, 1454, 1465, 1472, 1478, 1482, 1499, 1539, 1545, 1595, 1643, 2968, 3018, 3033, 3042, 3052, 3059, 3074, 3096, 3099, 3104, 3110, 3123, 3130, 3138, 3138, 3187, 3500, 3599
Zero-point energy: 188.6 kcal/mol
Entropy at 298.15 K (vibrations below 60 cm^-1 counted as 60): 662.3 J/(mol K)
Rotational constants (GHz): 0.340, 0.178, 0.167

CN(CN)[C@@H]1C[C@@H](S(C)(=O)=O)C[C@H]1B(O)O, C8H19BN2O4S:

Vibrational wavenumbers, cm⁻¹: 34, 54, 61, 92, 112, 145, 166, 180, 206, 210, 221, 234, 253, 266, 282, 317, 333, 358, 369, 392, 449, 461, 501, 506, 517, 528, 533, 556, 621, 663, 767, 782, 829, 856, 899, 911, 935, 944, 953, 967, 982, 987, 1023, 1026, 1055, 1075, 1077, 1096, 1116, 1142, 1151, 1171, 1178, 1207, 1227, 1231, 1252, 1259, 1281, 1293, 1310, 1330, 1343, 1350, 1355, 1361, 1380, 1387, 1416, 1441, 1454, 1462, 1464, 1471, 1496, 1507, 1513, 1522, 1541, 1639, 2940, 2953, 2998, 3029, 3031, 3061, 3063, 3072, 3086, 3089, 3101, 3135, 3138, 3166, 3174, 3480, 3499, 3586, 3904
Zero-point energy: 186.6 kcal/mol
Entropy at 298.15 K (vibrations below 60 cm^-1 counted as 60): 547.1 J/(mol K)
Rotational constants (GHz): 0.753, 0.295, 0.239